# Calculated reaction enthalpies from bond strengths (gas phase, 298.15 K, bond dissociation enthalpies in kJ/mol, ±3 kJ/mol)

CC(=O)NN1CC(S(C)(=O)=O)CC1=O + chloromethane (CCl) → dimethyl sulfone (CS(C)(=O)=O) + CC(=O)NN1CC(Cl)CC1=O
Broken: S-C in CC(=O)NN1CC(S(C)(=O)=O)CC1=O 295.7, C-Cl in chloromethane (CCl) 349.7
Formed: S-C in dimethyl sulfone (CS(C)(=O)=O) 302.3, C-Cl in CC(=O)NN1CC(Cl)CC1=O 346.2
ΔH = 645.4 - 648.5 = -3.1 kJ/mol